# Geometry (computed, gas phase, Å, at the energy minimum)

24
C10H9NO4
C 0.333 -2.878 1.683
H 2.647 2.059 -2.473
C 0.456 1.461 -0.248
N -2.183 -0.624 -1.233
H 0.190 -3.257 2.689
H 0.646 -1.127 -0.338
O -2.367 1.666 -1.274
C -0.313 -0.925 0.142
C -1.829 0.670 -0.878
C -0.299 -1.526 1.551
O -1.506 -2.794 -0.912
H 1.399 -2.792 1.467
O -0.779 -0.921 2.481
H 0.738 2.949 1.303
H -2.948 -0.825 -1.857
C 2.061 2.129 -1.576
H -0.096 -3.554 0.944
C -1.378 -1.613 -0.712
C -0.666 0.564 0.109
O 1.076 1.200 -1.436
H -1.051 0.858 1.087
C 1.031 2.527 0.358
C 2.082 2.965 -0.512
H 2.757 3.788 -0.363
SMILES: CC(=O)[C@H]1C(=O)NC(=O)[C@@H]1c1ccco1